Bonds broken and formed, calculated (gas phase, 298.15 K, bond dissociation enthalpies in kJ/mol, ±1.9 kJ/mol)

COC=CCCCO + [H][H] (hydrogen) -> CCCO (1-propanol) + C=COC (methyl vinyl ether): ΔH -31.1 kJ/mol
  broken: C-C in COC=CCCCO 430.7, H-H in [H][H] (hydrogen) 435.4
  formed: C-H in CCCO (1-propanol) 424.7, C-H in C=COC (methyl vinyl ether) 472.5